Calculated conformers of O=C(O)/C(=N/[C@@H]1CC[C@H](F)C1)C(F)(F)c1ncno1 (isolated molecules, atoms numbered as in the SMILES, hydrogens last, machine-learned potential, ±0.4 kJ/mol):

| conformer | shape | ΔE (kJ/mol) |
| --- | --- | --- |
| 1 | O1-C2-O3-H20 -178°; O1-C2-C4-N5 -179°; C4-N5-C6-C7 -163°; C2-C4-C12-F13 -69°; C4-C12-C15-N16 45°; hydrogen bond O3-H···N5 2.00 Å | 0.00 |
| 2 | O1-C2-O3-H20 179°; O1-C2-C4-N5 -175°; C4-N5-C6-C7 -167°; C2-C4-C12-F13 -175°; C4-C12-C15-N16 143°; hydrogen bond O3-H···N5 2.00 Å | 3.46 |
| 3 | O1-C2-O3-H20 177°; O1-C2-C4-N5 -172°; C4-N5-C6-C7 -160°; C2-C4-C12-F13 177°; C4-C12-C15-N16 -40°; hydrogen bond O3-H···N5 2.01 Å | 4.30 |
| 4 | O1-C2-O3-H20 177°; O1-C2-C4-N5 -173°; C4-N5-C6-C7 -161°; C2-C4-C12-F13 177°; C4-C12-C15-N16 -39°; hydrogen bond O3-H···N5 2.01 Å | 4.49 |
| 5 | O1-C2-O3-H20 179°; O1-C2-C4-N5 -176°; C4-N5-C6-C7 -78°; C2-C4-C12-F13 -176°; C4-C12-C15-N16 -45°; hydrogen bond O3-H···N5 2.00 Å | 5.36 |